Calculated positions (Å) and forces (kcal/mol/Å, ±0.2), distorted molecules. Atoms in the order of the SMILES, hydrogens last

# C=C[C@@H](S/C=C/CCl)N(C)C

Energy above the relaxed shape: 105.2 kcal/mol

atom x y z Fx Fy Fz
C1 1.020 1.878 2.853 -126.4 -1.0 -137.8
C2 0.003 1.967 1.874 -23.0 -15.4 53.7
C3 -0.296 1.052 0.636 30.5 32.1 59.3
S4 0.851 -0.461 0.862 -6.2 22.7 -83.8
C5 1.256 -0.574 -1.026 14.6 -45.0 78.2
C6 1.846 -1.698 -1.486 -26.7 127.4 -59.9
C7 2.179 -1.756 -2.895 -4.6 40.1 -82.6
Cl8 4.138 -1.965 -3.113 -55.8 0.8 1.1
N9 -1.708 0.799 0.588 21.1 -47.5 -34.1
C10 -2.263 -0.108 1.752 20.1 -26.1 -172.0
C11 -1.892 0.181 -0.789 -149.6 -174.3 189.2
H12 0.997 2.539 3.576 -0.7 67.2 84.8
H13 1.744 1.210 2.734 72.4 -56.3 -9.2
H14 -1.028 2.492 2.116 58.3 -5.6 -9.7
H15 -0.038 1.692 -0.248 3.3 -24.3 10.6
H16 1.129 0.318 -1.582 -0.2 16.8 -8.4
H17 1.820 -2.555 -1.033 6.1 -103.8 71.5
H18 1.574 -2.539 -3.446 35.8 5.4 14.5
H19 1.857 -0.763 -3.542 30.0 -50.7 44.4
H20 -1.831 -1.105 1.675 -4.7 1.5 8.5
H21 -1.997 0.483 2.452 34.7 69.3 134.6
H22 -3.257 0.021 1.473 -46.3 -15.6 8.3
H23 -1.624 -0.982 -0.826 4.5 61.3 -5.3
H24 -3.043 0.146 -0.849 34.7 -0.1 -8.9
H25 -1.597 0.788 -1.419 78.3 121.1 -147.0

# CN(/C=C\c1cccs1)CCC(=O)O

Energy above the relaxed shape: 49.9 kcal/mol

atom x y z Fx Fy Fz
C1 -0.163 -0.667 -1.966 15.0 48.0 -46.3
N2 -0.740 0.183 -0.883 32.4 -15.1 -52.4
C3 -1.528 -0.613 -0.104 -43.1 -25.3 66.5
C4 -1.062 -1.547 0.815 -38.0 38.0 -39.2
C5 0.311 -1.796 1.066 -49.4 -97.2 62.3
C6 1.483 -1.355 0.749 77.7 122.7 -59.4
C7 2.677 -1.833 1.354 -96.6 -51.1 14.1
C8 2.275 -2.910 2.118 100.7 -43.1 30.9
S9 0.649 -3.218 2.159 -34.8 13.4 -9.0
C10 -1.344 1.409 -1.426 -90.1 -67.7 47.6
C11 -1.443 2.397 -0.313 34.6 50.8 -6.4
C12 0.051 2.845 0.094 -102.2 -37.1 -137.0
O13 0.919 2.896 -0.715 44.6 1.6 -10.3
O14 0.037 3.208 1.274 50.7 41.5 127.4
H15 -0.887 -0.898 -2.790 4.4 1.7 20.2
H16 0.339 -1.554 -1.672 -2.6 -19.4 21.5
H17 0.665 -0.106 -2.482 -18.0 -2.2 11.7
H18 -2.638 -0.416 -0.102 24.6 -5.1 -3.1
H19 -1.821 -2.112 1.374 11.7 6.0 -7.9
H20 1.506 -0.414 0.134 3.9 -23.5 8.6
H21 3.604 -1.515 1.097 59.5 16.9 -8.6
H22 3.024 -3.687 2.636 -44.0 45.4 -24.9
H23 -0.805 1.754 -2.210 46.0 25.8 -48.9
H24 -2.409 1.157 -1.884 38.7 10.5 21.5
H25 -2.031 3.294 -0.694 19.2 -19.3 18.8
H26 -1.787 2.086 0.655 -23.8 -15.2 -1.3
H27 0.970 3.467 1.487 -20.9 -1.1 3.4

# CCc1ccc([C@@H]2CO2)o1

Energy above the relaxed shape: 227.8 kcal/mol

atom x y z Fx Fy Fz
C1 -0.872 3.395 0.440 -2.5 -12.7 37.8
C2 -1.196 2.028 -0.187 20.8 -56.4 362.9
C3 -0.218 0.837 -0.084 -283.0 25.6 -119.7
C4 0.862 0.868 0.441 294.3 -61.4 96.3
C5 1.484 -0.515 0.124 0.8 -27.6 -7.4
C6 0.562 -1.359 -0.615 68.4 641.3 228.3
C7 0.451 -2.459 -0.923 -113.0 -531.0 -165.6
C8 0.320 -3.717 0.096 111.3 301.6 97.9
O9 1.449 -3.422 -0.741 25.3 20.1 -9.8
O10 -0.728 -0.358 -0.742 93.7 0.3 30.1
H11 -0.496 3.196 1.550 -26.4 18.2 -50.1
H12 -1.729 4.223 0.357 44.9 -49.7 6.1
H13 -0.003 3.669 -0.102 19.9 28.3 -7.3
H14 -2.275 1.695 0.402 65.1 8.4 -28.3
H15 -1.523 2.046 -0.984 -118.7 21.3 -331.7
H16 1.526 1.650 0.963 -40.8 -28.3 -24.3
H17 2.586 -0.818 0.436 -61.0 11.9 -18.9
H18 -0.228 -2.503 -1.834 16.7 -23.7 17.0
H19 0.604 -3.526 1.211 -21.3 3.7 -46.1
H20 0.173 -4.563 -0.081 -94.6 -290.0 -67.1

# CO/C(=C/NC(C)=O)C1CC1

Energy above the relaxed shape: 3.8 kcal/mol

atom x y z Fx Fy Fz
C1 -2.670 -1.543 1.001 -43.9 -33.9 -10.5
O2 -2.100 -1.326 -0.276 -2.4 -1.5 1.6
C3 -1.005 -0.511 -0.313 0.2 0.1 0.3
C4 -0.461 0.063 0.770 0.3 0.2 0.4
N5 0.640 0.925 0.683 -0.2 0.0 0.1
C6 1.183 1.514 1.787 0.0 0.0 0.6
C7 2.370 2.407 1.522 0.0 -0.5 -0.3
O8 0.748 1.329 2.909 0.1 0.0 -0.5
C9 -0.508 -0.311 -1.694 -0.3 -0.1 -0.1
C10 0.929 -0.638 -2.028 0.6 0.1 -0.1
C11 -0.179 -1.522 -2.517 -0.2 0.1 -1.1
H12 -3.611 -2.255 0.828 49.4 37.5 9.4
H13 -2.995 -0.602 1.449 -1.9 -0.8 -0.4
H14 -1.956 -2.030 1.668 -1.5 -1.4 -0.4
H15 -0.815 -0.071 1.778 -0.1 0.1 0.0
H16 1.037 1.110 -0.220 0.1 0.1 -0.1
H17 3.244 1.970 2.000 0.2 -0.2 0.1
H18 2.186 3.372 1.985 -0.2 0.7 0.2
H19 2.574 2.545 0.462 0.0 0.0 0.0
H20 -0.949 0.520 -2.230 -0.1 0.1 -0.1
H21 1.547 -1.019 -1.228 -0.1 0.0 -0.1
H22 1.437 -0.013 -2.747 -0.2 -0.1 0.2
H23 -0.304 -2.480 -2.038 0.0 -0.1 0.1
H24 -0.425 -1.496 -3.567 0.1 0.0 0.8

# C#CC[C@@H]1C(=O)NC(=O)[C@H]1C#CC

Energy above the relaxed shape: 243.2 kcal/mol

atom x y z Fx Fy Fz
C1 3.194 -1.803 0.936 -82.4 5.3 -93.1
C2 2.262 -1.787 0.145 -17.7 3.4 -45.8
C3 1.128 -1.670 -1.082 175.4 161.4 72.1
C4 0.707 -0.140 -1.014 -33.9 -47.2 74.7
C5 1.688 0.919 -1.332 -367.1 53.8 363.0
O6 2.464 1.002 -2.001 454.1 -10.4 -421.3
N7 1.447 2.129 -0.540 -259.2 -342.4 70.1
C8 0.420 1.635 0.597 61.3 325.4 46.4
O9 0.016 2.604 1.432 36.8 -134.6 -92.5
C10 0.341 0.295 0.562 -229.1 -12.5 -244.7
C11 -1.515 0.109 0.541 449.2 41.5 -16.9
C12 -2.596 -0.025 0.657 -327.7 -45.7 21.4
C13 -4.018 -0.123 0.718 -2.6 6.5 -20.1
H14 3.638 -1.878 1.803 57.8 -6.4 85.2
H15 1.766 -1.657 -1.911 3.6 -34.3 -40.3
H16 0.499 -2.300 -0.723 -106.0 -94.7 17.1
H17 -0.128 -0.118 -1.721 -5.4 17.7 13.6
H18 1.849 2.873 -0.459 137.3 242.0 19.3
H19 0.651 -0.216 1.254 79.0 -126.4 163.3
H20 -4.497 -0.658 -0.083 1.7 16.5 -28.2
H21 -4.344 -0.764 1.441 -8.3 -36.5 65.0
H22 -4.415 0.829 0.971 -16.6 17.3 -8.2

# C#CCSSC

Energy above the relaxed shape: 16.1 kcal/mol

atom x y z Fx Fy Fz
C1 0.564 2.172 0.231 68.1 -149.5 -10.5
C2 1.107 1.003 0.154 -82.1 170.2 19.0
C3 1.745 -0.262 0.159 50.7 8.5 -64.2
S4 0.804 -1.621 0.663 -13.1 -30.7 27.8
S5 -0.573 -1.702 -0.751 -30.8 -3.4 -15.1
C6 -1.960 -0.633 -0.157 -8.8 -44.5 -45.0
H7 0.071 3.099 0.229 -4.6 10.7 -0.1
H8 2.112 -0.407 -0.939 -8.8 -2.3 42.5
H9 2.617 -0.238 0.800 7.6 -0.2 3.0
H10 -1.615 0.340 -0.208 10.2 44.0 8.6
H11 -2.774 -0.761 -0.909 14.7 -0.2 9.8
H12 -2.322 -0.976 0.774 -3.1 -2.6 24.2

# NC(=O)[C@@H](O)[C@@H](O)CCc1ccccc1

Energy above the relaxed shape: 10.6 kcal/mol

atom x y z Fx Fy Fz
N1 -1.751 3.134 0.963 11.1 -27.5 2.4
C2 -1.588 1.943 1.568 -30.7 3.9 41.1
O3 -2.207 1.589 2.595 14.0 15.9 -27.2
C4 -0.622 1.008 0.958 27.6 -41.3 -24.5
O5 0.129 1.676 -0.028 -0.2 29.4 5.5
C6 0.290 0.338 2.043 -16.1 -0.4 -14.3
O7 -0.523 -0.527 2.796 -1.2 2.0 11.1
C8 1.460 -0.509 1.516 -11.7 47.8 -16.0
C9 1.045 -1.681 0.641 28.2 -10.9 14.9
C10 0.680 -1.369 -0.769 -57.7 -24.7 0.2
C11 1.520 -0.760 -1.664 58.5 21.9 17.9
C12 1.178 -0.384 -2.937 -66.9 -40.5 -2.5
C13 -0.132 -0.762 -3.389 48.8 25.0 3.8
C14 -0.985 -1.414 -2.542 8.2 -2.8 24.0
C15 -0.609 -1.745 -1.235 12.2 10.2 9.2
H16 -1.188 3.313 0.162 4.5 6.1 -7.1
H17 -2.360 3.799 1.359 -12.9 13.8 7.1
H18 -1.201 0.193 0.487 0.9 6.0 6.0
H19 0.461 1.102 -0.709 0.0 -15.7 -4.4
H20 0.673 1.179 2.622 6.1 -2.1 8.7
H21 -1.269 0.017 3.096 -0.6 -2.4 -0.9
H22 2.069 0.205 0.922 1.2 -11.8 8.9
H23 2.016 -0.789 2.404 2.9 -7.8 -2.1
H24 0.252 -2.211 1.151 -5.0 -4.5 -1.7
H25 1.929 -2.336 0.634 -6.6 -2.6 -2.6
H26 2.541 -0.531 -1.291 -14.9 -1.6 -8.4
H27 1.856 0.032 -3.608 23.3 18.2 -18.6
H28 -0.405 -0.481 -4.385 -7.5 -0.7 -7.6
H29 -1.966 -1.619 -2.847 -27.0 -9.7 -11.3
H30 -1.322 -2.231 -0.546 11.7 6.8 -11.7

# C=CCC[C@@H](CO)N=O

Energy above the relaxed shape: 14.9 kcal/mol

atom x y z Fx Fy Fz
C1 2.873 -1.032 -0.439 70.4 -31.0 123.6
C2 2.028 -0.646 -1.278 -78.8 30.0 -140.3
C3 0.698 0.006 -1.111 8.1 38.5 45.9
C4 0.331 0.248 0.399 45.0 -14.8 -24.4
C5 -0.935 0.974 0.587 -33.3 44.2 -11.4
C6 -2.199 0.326 0.052 75.2 -43.7 -46.3
O7 -2.217 -1.049 0.369 -5.8 -12.1 -5.9
N8 -1.023 1.316 2.021 -8.8 -8.8 15.2
O9 -1.906 0.711 2.604 8.1 8.0 -2.2
H10 2.727 -0.919 0.668 2.3 -0.7 -26.9
H11 3.782 -1.521 -0.707 9.2 -4.5 -5.9
H12 2.221 -0.834 -2.387 0.3 4.7 33.9
H13 0.651 0.975 -1.663 5.6 -12.6 8.8
H14 -0.048 -0.590 -1.540 -24.2 -24.3 -16.0
H15 0.336 -0.715 0.918 -5.3 2.4 -2.2
H16 1.147 0.836 0.848 -5.9 -2.4 -1.7
H17 -0.861 1.981 0.101 2.8 -12.8 7.0
H18 -2.127 0.382 -1.072 -6.6 -1.4 25.2
H19 -3.044 0.788 0.367 -57.5 36.8 22.1
H20 -2.421 -1.151 1.299 -0.6 4.5 1.4